Conformers (computed, isolated molecules, atoms numbered as in the SMILES, hydrogens last, ±0.004 eV)

CC[P@H]CO

{"conformer": "1", "shape": "C1-C2-P3-C4 -78°; C2-P3-C4-O5 -46°; P3-C4-O5-H14 -58°", "delta_e_ev": 0.000}
{"conformer": "2", "shape": "C1-C2-P3-C4 165°; C2-P3-C4-O5 -48°; P3-C4-O5-H14 -58°", "delta_e_ev": 0.009}
{"conformer": "3", "shape": "C1-C2-P3-C4 168°; C2-P3-C4-O5 -49°; P3-C4-O5-H14 179°", "delta_e_ev": 0.031}
{"conformer": "4", "shape": "C1-C2-P3-C4 -73°; C2-P3-C4-O5 -51°; P3-C4-O5-H14 61°", "delta_e_ev": 0.036}
{"conformer": "5", "shape": "C1-C2-P3-C4 58°; C2-P3-C4-O5 76°; P3-C4-O5-H14 56°", "delta_e_ev": 0.037}

CC[P@H]C[N+](=O)[O-]

{"conformer": "1", "shape": "C1-C2-P3-C4 -72°; C2-P3-C4-N5 -47°; P3-C4-N5-O6 -82°", "delta_e_ev": 0.000}
{"conformer": "2", "shape": "C1-C2-P3-C4 169°; C2-P3-C4-N5 -47°; P3-C4-N5-O6 -80°", "delta_e_ev": 0.020}
{"conformer": "3", "shape": "C1-C2-P3-C4 86°; C2-P3-C4-N5 -44°; P3-C4-N5-O6 -82°", "delta_e_ev": 0.055}
{"conformer": "4", "shape": "C1-C2-P3-C4 46°; C2-P3-C4-N5 79°; P3-C4-N5-O6 -78°", "delta_e_ev": 0.094}
{"conformer": "5", "shape": "C1-C2-P3-C4 169°; C2-P3-C4-N5 92°; P3-C4-N5-O6 -64°", "delta_e_ev": 0.105}

CC[P@H]C[SiH3]

{"conformer": "1", "shape": "C1-C2-P3-C4 170°; C2-P3-C4-Si5 -166°", "delta_e_ev": 0.000}
{"conformer": "2", "shape": "C1-C2-P3-C4 -77°; C2-P3-C4-Si5 -169°", "delta_e_ev": 0.001}
{"conformer": "3", "shape": "C1-C2-P3-C4 165°; C2-P3-C4-Si5 -78°", "delta_e_ev": 0.004}
{"conformer": "4", "shape": "C1-C2-P3-C4 -79°; C2-P3-C4-Si5 -76°", "delta_e_ev": 0.010}
{"conformer": "5", "shape": "C1-C2-P3-C4 -75°; C2-P3-C4-Si5 101°", "delta_e_ev": 0.063}